Conformers (computed, isolated molecules, atoms numbered as in the SMILES, hydrogens last, from a machine-learned potential, ±0.4 kJ/mol)

**CS/C=C\C=C/c1ccco1**

| conformer | shape | relative energy (kJ/mol) |
| --- | --- | --- |
| 1 | C1-S2-C3-C4 -161°; C3-C4-C5-C6 -175°; C5-C6-C7-C8 -179° | 0.00 |
| 2 | C1-S2-C3-C4 -180°; C3-C4-C5-C6 -180°; C5-C6-C7-C8 -180° | 0.22 |
| 3 | C1-S2-C3-C4 -157°; C3-C4-C5-C6 -167°; C5-C6-C7-C8 23° | 2.88 |

**[SiH3][C@@H]1N[C@H]1c1ccco1**

| conformer | shape | relative energy (kJ/mol) |
| --- | --- | --- |
| 1 | N3-C4-C5-C6 -142° | 0.00 |
| 2 | N3-C4-C5-C6 -4° | 3.14 |
| 3 | N3-C4-C5-C6 87° | 7.20 |

18
[SiH3][C@@H]1N[C@H]1c1ccco1 conformer 1, 0.00 kJ/mol
Si -2.9293 1.0239 -0.9104
C -1.5204 -0.0411 -0.3292
N -1.4346 -0.1752 1.1526
C -0.3838 0.5517 0.4367
C 0.9566 -0.0303 0.3265
C 2.2009 0.5096 0.3659
C 3.1178 -0.5795 0.1989
C 2.3596 -1.6931 0.0772
O 1.0342 -1.3801 0.1518
H -4.2088 0.3012 -0.7813
H -2.9559 2.2401 -0.0767
H -2.7346 1.4000 -2.3259
H -1.2507 -0.9243 -0.8980
H -1.0871 -1.1031 1.3737
H -0.3769 1.6183 0.6194
H 2.4336 1.5512 0.4981
H 4.1917 -0.5358 0.1773
H 2.5876 -2.7336 -0.0567

18
[SiH3][C@@H]1N[C@H]1c1ccco1 conformer 2, 3.14 kJ/mol
Si 1.8269 -2.0408 1.5590
C 1.2080 -0.4638 0.7974
N 0.4572 0.5175 1.6224
C -0.2671 -0.2635 0.6274
C -0.7883 0.5099 -0.5062
C -0.7962 1.8341 -0.7977
C -1.4178 1.9518 -2.0840
C -1.7378 0.6928 -2.4655
O -1.3593 -0.2064 -1.5148
H 3.0941 -1.8211 2.2824
H 0.7909 -2.4819 2.5186
H 2.0357 -3.0782 0.5315
H 1.8204 0.0313 0.0527
H 0.2772 0.1331 2.5442
H -0.9122 -1.0624 0.9757
H -0.4093 2.6141 -0.1676
H -1.6050 2.8518 -2.6421
H -2.2175 0.2817 -3.3335

18
[SiH3][C@@H]1N[C@H]1c1ccco1 conformer 3, 7.20 kJ/mol
Si -0.6826 -1.7656 -2.4974
C -0.1695 -0.2916 -1.4905
N 1.2711 0.0256 -1.3065
C 0.4929 -0.5101 -0.1783
C 0.2337 0.3970 0.9448
C -0.7315 1.3143 1.2079
C -0.4165 1.8748 2.4875
C 0.7105 1.2488 2.9014
O 1.1236 0.3426 1.9767
H -0.6307 -1.4662 -3.9411
H 0.2785 -2.8468 -2.1902
H -2.0501 -2.1939 -2.1453
H -0.7637 0.6121 -1.5671
H 1.8396 -0.7226 -1.6938
H 0.7028 -1.5347 0.1083
H -1.5652 1.5578 0.5741
H -0.9578 2.6331 3.0238
H 1.3148 1.3253 3.7858

**CCN(CO)[C@@H](C(C)C)[C@@H]1CC[C@@H](F)NC1**

| conformer | shape | relative energy (kJ/mol) |
| --- | --- | --- |
| 1 | C1-C2-N3-C4 -60°; C2-N3-C4-O5 93°; N3-C4-O5-H24 61°; C2-N3-C6-C7 79°; N3-C6-C7-C8 -141°; C6 on C10 axial; F14 on C13 axial; hydrogen bond O5-H···N15 2.03 Å | 0.00 |
| 2 | C1-C2-N3-C4 -77°; C2-N3-C4-O5 87°; N3-C4-O5-H24 179°; C2-N3-C6-C7 -59°; N3-C6-C7-C8 -64°; C6 on C10 axial; F14 on C13 axial | 2.06 |
| 3 | C1-C2-N3-C4 154°; C2-N3-C4-O5 -70°; N3-C4-O5-H24 -51°; C2-N3-C6-C7 -52°; N3-C6-C7-C8 95° | 14.91 |
| 4 | C1-C2-N3-C4 132°; C2-N3-C4-O5 -71°; N3-C4-O5-H24 -45°; C2-N3-C6-C7 134°; N3-C6-C7-C8 48°; C6 on C10 axial; F14 on C13 axial | 17.72 |
| 5 | C1-C2-N3-C4 -152°; C2-N3-C4-O5 -61°; N3-C4-O5-H24 77°; C2-N3-C6-C7 73°; N3-C6-C7-C8 -140° | 18.19 |

**CCN(CO)[C@@H](C(C)C)[C@H]1CC[C@@H](F)NC1**

| conformer | shape | relative energy (kJ/mol) |
| --- | --- | --- |
| 1 | C1-C2-N3-C4 -54°; C2-N3-C4-O5 -54°; N3-C4-O5-H24 -65°; C2-N3-C6-C7 90°; N3-C6-C7-C8 77°; C6 on C10 equatorial; F14 on C13 axial | 0.00 |
| 2 | C1-C2-N3-C4 134°; C2-N3-C4-O5 -66°; N3-C4-O5-H24 -49°; C2-N3-C6-C7 140°; N3-C6-C7-C8 -59°; C6 on C10 equatorial; F14 on C13 axial | 0.03 |
| 3 | C1-C2-N3-C4 55°; C2-N3-C4-O5 63°; N3-C4-O5-H24 -167°; C2-N3-C6-C7 -57°; N3-C6-C7-C8 -135°; C6 on C10 equatorial; F14 on C13 axial | 0.76 |
| 4 | C1-C2-N3-C4 59°; C2-N3-C4-O5 66°; N3-C4-O5-H24 -174°; C2-N3-C6-C7 -40°; N3-C6-C7-C8 -147°; C6 on C10 equatorial; F14 on C13 axial | 5.21 |
| 5 | C1-C2-N3-C4 131°; C2-N3-C4-O5 85°; N3-C4-O5-H24 -62°; C2-N3-C6-C7 -43°; N3-C6-C7-C8 79°; C6 on C10 equatorial; F14 on C13 axial | 6.82 |

**Nc1ccnc(OC(=O)c2cnnnc2)n1**

| conformer | shape | relative energy (kJ/mol) |
| --- | --- | --- |
| 1 | H17-N1-C2-C3 169°; N5-C6-O7-C8 -99°; C6-O7-C8-O9 2°; O7-C8-C10-C11 -179° | 0.00 |
| 2 | H17-N1-C2-C3 16°; N5-C6-O7-C8 -93°; C6-O7-C8-O9 -1°; O7-C8-C10-C11 179° | 0.01 |

**C[C@@H](F)c1c(NO)cnc(C(=O)O)c1/C=N/O**

| conformer | shape | relative energy (kJ/mol) |
| --- | --- | --- |
| 1 | C1-C2-C4-C5 -78°; C4-C5-N6-O7 146°; C5-N6-O7-H23 125°; N9-C10-C11-O12 178°; C10-C11-O13-H25 1°; hydrogen bond O13-H···N9 1.92 Å | 0.00 |
| 2 | C1-C2-C4-C5 -83°; C4-C5-N6-O7 147°; C5-N6-O7-H23 125°; N9-C10-C11-O12 -180°; C10-C11-O13-H25 0°; hydrogen bond O13-H···N9 1.93 Å | 7.22 |
| 3 | C1-C2-C4-C5 -76°; C4-C5-N6-O7 -164°; C5-N6-O7-H23 -121°; N9-C10-C11-O12 167°; C10-C11-O13-H25 179° | 9.16 |